**Reaction energies (calculated, gas phase, 298.15 K, ±1.9 kJ/mol)**

| reaction | type | reaction enthalpy (kJ/mol) | Gibbs energy of reaction (kJ/mol) |
| --- | --- | --- | --- |
| C#N + C=CC → C=CC#N + C | reverse of the exchange of groups with methane | -35.6 | -33.6 |
| N#CC1CC=CCC1 → C=CC#N + C=CC=C | reverse of the Diels-Alder reaction with 1,3-butadiene | 168.4 | 108.3 |